Calculated reaction enthalpies from bond strengths (gas phase, 298.15 K, bond dissociation enthalpies in kJ/mol, machine-learned potential, ±3 kJ/mol)

CSc1ccc2ccc(CO)cc2n1 + water (O) -> methanol (CO) + OCc1ccc2ccc(S)nc2c1
Broken: C-S in CSc1ccc2ccc(CO)cc2n1 314.3, O-H in water (O) 496.4
Formed: C-O in methanol (CO) 384.1, S-H in OCc1ccc2ccc(S)nc2c1 363.5
ΔH = 810.7 - 747.6 = 63.1 kJ/mol